Heats of reaction (calculated, isolated molecules, 298.15 K, ±0.8 kcal/mol):

reaction	ΔH (kcal/mol)
C=C(C=Cc1ccncc1)C(=O)O ⇌ C=CC=Cc1ccncc1 + O=C=O (carbon dioxide)	-7.4
C=C(C=Cc1ccncc1)C(=O)O + ClCl (chlorine) ⇌ C=C(C=Cc1ccncc1Cl)C(=O)O + Cl (hydrogen chloride)	-27.9
Clc1ccc(C2OCOO2)cc1 + ClCl (chlorine) ⇌ Clc1ccc(C2OCOO2)c(Cl)c1 + Cl (hydrogen chloride)	-27.4
Clc1ccc(C2OCOO2)cc1 + ClCl (chlorine) ⇌ Clc1ccc(C2(Cl)OCOO2)cc1 + Cl (hydrogen chloride)	-31.3